Conformers (calculated, gas phase, atoms numbered as in the SMILES, hydrogens last, machine-learned potential, ±0.4 kJ/mol)

**COc1ccc([C@H](COC(F)(F)F)C(=O)O)cc1**

conformer: shape | relative energy (kJ/mol)
- 1: C1-O2-C3-C4 -1°; C5-C6-C7-C8 67°; C6-C7-C8-O9 173°; C7-C8-O9-C10 176°; C8-O9-C10-F11 179° | 0.00
- 2: C1-O2-C3-C4 0°; C5-C6-C7-C8 -114°; C6-C7-C8-O9 173°; C7-C8-O9-C10 173°; C8-O9-C10-F11 179° | 0.16
- 3: C1-O2-C3-C4 180°; C5-C6-C7-C8 -108°; C6-C7-C8-O9 177°; C7-C8-O9-C10 -102°; C8-O9-C10-F11 176° | 2.13
- 4: C1-O2-C3-C4 0°; C5-C6-C7-C8 -113°; C6-C7-C8-O9 65°; C7-C8-O9-C10 -174°; C8-O9-C10-F11 61° | 3.24
- 5: C1-O2-C3-C4 -180°; C5-C6-C7-C8 -120°; C6-C7-C8-O9 177°; C7-C8-O9-C10 171°; C8-O9-C10-F11 178° | 5.32

**N#Cc1csc(C#C[C@]2(S[C@H](C#N)S(N)(=O)=O)CC[C@H](S)NC2)n1**

- 1: C8-C9-S10-C11 -56°; C9-S10-C11-C12 -111°; S10-C11-S14-N15 176°; C11-S14-N15-H27 -106°; C19-C20-S21-H34 19°; C8 on C9 axial; S10 on C9 equatorial; S21 on C20 equatorial | 0.00
- 2: C8-C9-S10-C11 -83°; C9-S10-C11-C12 -172°; S10-C11-S14-N15 165°; C11-S14-N15-H27 125°; C19-C20-S21-H34 -47°; C8 on C9 axial; S10 on C9 equatorial; S21 on C20 equatorial | 6.90
- 3: C8-C9-S10-C11 -61°; C9-S10-C11-C12 9°; S10-C11-S14-N15 67°; C11-S14-N15-H27 -111°; C19-C20-S21-H34 -45°; C8 on C9 axial; S10 on C9 equatorial; S21 on C20 equatorial | 9.08
- 4: C8-C9-S10-C11 -178°; C9-S10-C11-C12 -128°; S10-C11-S14-N15 57°; C11-S14-N15-H27 -109°; C19-C20-S21-H34 29°; C8 on C9 axial; S10 on C9 equatorial; S21 on C20 equatorial | 11.47
- 5: C8-C9-S10-C11 175°; C9-S10-C11-C12 -101°; S10-C11-S14-N15 -67°; C11-S14-N15-H27 104°; C19-C20-S21-H34 -180°; C8 on C9 axial; S10 on C9 equatorial; S21 on C20 equatorial | 12.75

**N#Cc1csc(C#C[C@]2(S[C@H](C#N)S(N)(=O)=O)CC[C@@H](S)NC2)n1**

- 1: C8-C9-S10-C11 49°; C9-S10-C11-C12 -99°; S10-C11-S14-N15 -66°; C11-S14-N15-H27 -125°; C19-C20-S21-H34 176°; C8 on C9 axial; S10 on C9 equatorial; S21 on C20 axial | 0.00
- 2: C8-C9-S10-C11 -55°; C9-S10-C11-C12 -113°; S10-C11-S14-N15 175°; C11-S14-N15-H27 -104°; C19-C20-S21-H34 -36°; C8 on C9 axial; S10 on C9 equatorial; S21 on C20 axial | 4.30
- 3: C8-C9-S10-C11 180°; C9-S10-C11-C12 -123°; S10-C11-S14-N15 177°; C11-S14-N15-H27 -106°; C19-C20-S21-H34 177°; C8 on C9 axial; S10 on C9 equatorial; S21 on C20 axial | 7.61
- 4: C8-C9-S10-C11 82°; C9-S10-C11-C12 68°; S10-C11-S14-N15 -47°; C11-S14-N15-H27 94°; C19-C20-S21-H34 173°; C8 on C9 axial; S10 on C9 equatorial; S21 on C20 axial | 15.36

**N#Cc1csc(C#C[C@]2(S[C@@H](C#N)S(N)(=O)=O)CC[C@@H](S)NC2)n1**

- 1: C8-C9-S10-C11 -53°; C9-S10-C11-C12 119°; S10-C11-S14-N15 -57°; C11-S14-N15-H27 111°; C19-C20-S21-H34 -179°; C8 on C9 equatorial; S10 on C9 axial; S21 on C20 equatorial | 0.00
- 2: C8-C9-S10-C11 84°; C9-S10-C11-C12 172°; S10-C11-S14-N15 -49°; C11-S14-N15-H27 113°; C19-C20-S21-H34 -38°; C8 on C9 axial; S10 on C9 equatorial; S21 on C20 axial; hydrogen bond N15-H···N24 2.09 Å | 5.70
- 3: C8-C9-S10-C11 -78°; C9-S10-C11-C12 -70°; S10-C11-S14-N15 166°; C11-S14-N15-H27 109°; C19-C20-S21-H34 -179°; C8 on C9 equatorial; S10 on C9 axial; S21 on C20 equatorial | 8.51
- 4: C8-C9-S10-C11 -46°; C9-S10-C11-C12 135°; S10-C11-S14-N15 -61°; C11-S14-N15-H27 114°; C19-C20-S21-H34 178°; C8 on C9 axial; S10 on C9 equatorial; S21 on C20 axial | 10.23